# Vibrations of O=C(O)OC[C@H]1CN[C@H]2NCO[C@H]2[C@H]1CO, C9H16N2O5 (calculated, isolated molecules, harmonic)

Vibrational wavenumbers, cm⁻¹: 31, 43, 71, 110, 128, 159, 162, 190, 209, 222, 249, 285, 340, 366, 369, 407, 452, 475, 534, 550, 552, 628, 667, 721, 738, 750, 803, 816, 851, 873, 910, 918, 950, 959, 977, 997, 1008, 1035, 1058, 1080, 1093, 1095, 1114, 1138, 1145, 1148, 1182, 1206, 1222, 1229, 1246, 1253, 1279, 1292, 1302, 1323, 1347, 1354, 1371, 1380, 1398, 1406, 1414, 1419, 1420, 1431, 1455, 1471, 1482, 1509, 1513, 1517, 1536, 1827, 2948, 2976, 2996, 3012, 3050, 3054, 3067, 3077, 3086, 3100, 3120, 3163, 3520, 3554, 3820, 3825
Zero-point energy: 170.9 kcal/mol
Entropy at 298.15 K (vibrations below 60 cm^-1 counted as 60): 503.2 J/(mol K)
Rotational constants (GHz): 0.836, 0.364, 0.332